# Enthalpies of homolysis (calculated, gas phase, 298.15 K, machine-learned potential, ±2 kJ/mol)

## NC(=O)c1cccc(C(=O)NC[N+](=O)[O-])c1

{"bond": "C-N", "radicals_formed": "[CH2]NC(=O)c1cccc(C(N)=O)c1 + O=[N+][O-]", "enthalpy_of_homolysis_kj_per_mol": 228.1}
{"bond": "C-H", "radicals_formed": "NC(=O)c1cccc(C(=O)N[CH][N+](=O)[O-])c1 + [H] (hydrogen atom)", "enthalpy_of_homolysis_kj_per_mol": 370.1}
{"bond": "C-N", "radicals_formed": "[NH]C(=O)c1cccc(C(N)=O)c1 + [CH2][N+](=O)[O-]", "enthalpy_of_homolysis_kj_per_mol": 399.8}
{"bond": "C-N", "radicals_formed": "NC(=O)c1cccc([C]=O)c1 + [NH]C[N+](=O)[O-]", "enthalpy_of_homolysis_kj_per_mol": 401.4}
{"bond": "C-N", "radicals_formed": "[NH2] (amino radical) + O=[C]c1cccc(C(=O)NC[N+](=O)[O-])c1", "enthalpy_of_homolysis_kj_per_mol": 413.5}
{"bond": "C-C", "radicals_formed": "N[C]=O + O=C(NC[N+](=O)[O-])c1c[c]ccc1", "enthalpy_of_homolysis_kj_per_mol": 422.3}
{"bond": "C-C", "radicals_formed": "NC(=O)c1c[c]ccc1 + O=[C]NC[N+](=O)[O-]", "enthalpy_of_homolysis_kj_per_mol": 435.7}
{"bond": "N-H", "radicals_formed": "NC(=O)c1cccc(C(=O)[N]C[N+](=O)[O-])c1 + [H] (hydrogen atom)", "enthalpy_of_homolysis_kj_per_mol": 459.0}
{"bond": "C-H", "radicals_formed": "NC(=O)c1[c]c(C(=O)NC[N+](=O)[O-])ccc1 + [H] (hydrogen atom)", "enthalpy_of_homolysis_kj_per_mol": 463.0}
{"bond": "N-H", "radicals_formed": "[NH]C(=O)c1cccc(C(=O)NC[N+](=O)[O-])c1 + [H] (hydrogen atom)", "enthalpy_of_homolysis_kj_per_mol": 463.5}
{"bond": "C-H", "radicals_formed": "NC(=O)c1[c]ccc(C(=O)NC[N+](=O)[O-])c1 + [H] (hydrogen atom)", "enthalpy_of_homolysis_kj_per_mol": 464.1}
{"bond": "C-H", "radicals_formed": "NC(=O)c1cc[c]c(C(=O)NC[N+](=O)[O-])c1 + [H] (hydrogen atom)", "enthalpy_of_homolysis_kj_per_mol": 465.5}
{"bond": "C-H", "radicals_formed": "NC(=O)c1c[c]cc(C(=O)NC[N+](=O)[O-])c1 + [H] (hydrogen atom)", "enthalpy_of_homolysis_kj_per_mol": 474.1}

## COc1ccc([SiH3])cc1

{"bond": "C-O", "radicals_formed": "[CH3] (methyl radical) + [O]c1ccc([SiH3])cc1", "enthalpy_of_homolysis_kj_per_mol": 275.5}
{"bond": "Si-H", "radicals_formed": "COc1ccc([SiH2])cc1 + [H] (hydrogen atom)", "enthalpy_of_homolysis_kj_per_mol": 376.8}
{"bond": "C-H", "radicals_formed": "[CH2]Oc1ccc([SiH3])cc1 + [H] (hydrogen atom)", "enthalpy_of_homolysis_kj_per_mol": 409.1}
{"bond": "C-Si", "radicals_formed": "COc1cc[c]cc1 + [SiH3]", "enthalpy_of_homolysis_kj_per_mol": 415.6}
{"bond": "C-O", "radicals_formed": "C[O] (methoxy radical) + [SiH3]c1cc[c]cc1", "enthalpy_of_homolysis_kj_per_mol": 427.3}
{"bond": "C-H", "radicals_formed": "COc1c[c]c([SiH3])cc1 + [H] (hydrogen atom)", "enthalpy_of_homolysis_kj_per_mol": 464.8}
{"bond": "C-H", "radicals_formed": "COc1[c]cc([SiH3])cc1 + [H] (hydrogen atom)", "enthalpy_of_homolysis_kj_per_mol": 470.0}

## Sc1nnc2c(n1)CCCC2

{"bond": "C-H", "radicals_formed": "Sc1nnc2c(n1)[CH]CCC2 + [H] (hydrogen atom)", "enthalpy_of_homolysis_kj_per_mol": 362.2}
{"bond": "C-H", "radicals_formed": "Sc1nnc2c(n1)CCC[CH]2 + [H] (hydrogen atom)", "enthalpy_of_homolysis_kj_per_mol": 363.0}
{"bond": "C-S", "radicals_formed": "[SH] (sulfanyl radical) + [c]1nnc2c(n1)CCCC2", "enthalpy_of_homolysis_kj_per_mol": 367.6}
{"bond": "S-H", "radicals_formed": "[S]c1nnc2c(n1)CCCC2 + [H] (hydrogen atom)", "enthalpy_of_homolysis_kj_per_mol": 377.0}
{"bond": "C-H", "radicals_formed": "Sc1nnc2c(n1)C[CH]CC2 + [H] (hydrogen atom)", "enthalpy_of_homolysis_kj_per_mol": 414.2}
{"bond": "C-H", "radicals_formed": "Sc1nnc2c(n1)CC[CH]C2 + [H] (hydrogen atom)", "enthalpy_of_homolysis_kj_per_mol": 414.8}

## C#CCC1(Br)CC1(N)F

{"bond": "C-Br", "radicals_formed": "C#CC[C]1CC1(N)F + [Br] (bromine atom)", "enthalpy_of_homolysis_kj_per_mol": 315.9}
{"bond": "C-C", "radicals_formed": "C#C[CH2] + NC1(F)C[C]1Br", "enthalpy_of_homolysis_kj_per_mol": 354.6}
{"bond": "C-H", "radicals_formed": "C#C[CH]C1(Br)CC1(N)F + [H] (hydrogen atom)", "enthalpy_of_homolysis_kj_per_mol": 370.6}
{"bond": "N-H", "radicals_formed": "C#CCC1(Br)CC1([NH])F + [H] (hydrogen atom)", "enthalpy_of_homolysis_kj_per_mol": 414.6}
{"bond": "C-N", "radicals_formed": "C#CCC1(Br)C[C]1F + [NH2] (amino radical)", "enthalpy_of_homolysis_kj_per_mol": 426.0}
{"bond": "C-H", "radicals_formed": "C#CCC1(Br)[CH]C1(N)F + [H] (hydrogen atom)", "enthalpy_of_homolysis_kj_per_mol": 453.2}
{"bond": "C-F", "radicals_formed": "C#CCC1(Br)C[C]1N + [F] (fluorine atom)", "enthalpy_of_homolysis_kj_per_mol": 481.1}
{"bond": "C-C", "radicals_formed": "[C]#C + [CH2]C1(Br)CC1(N)F", "enthalpy_of_homolysis_kj_per_mol": 513.2}
{"bond": "C-H", "radicals_formed": "[C]#CCC1(Br)CC1(N)F + [H] (hydrogen atom)", "enthalpy_of_homolysis_kj_per_mol": 558.1}

## O=C(O)CC=CO[N+](=O)[O-]

{"bond": "N-O", "radicals_formed": "[O]C=CCC(=O)O + O=[N+][O-]", "enthalpy_of_homolysis_kj_per_mol": 56.1}
{"bond": "C-C", "radicals_formed": "O=[C]O + [CH2]C=CO[N+](=O)[O-]", "enthalpy_of_homolysis_kj_per_mol": 321.3}
{"bond": "C-H", "radicals_formed": "O=C(O)[CH]C=CO[N+](=O)[O-] + [H] (hydrogen atom)", "enthalpy_of_homolysis_kj_per_mol": 339.1}
{"bond": "C-O", "radicals_formed": "[CH]=CCC(=O)O + [O][N+](=O)[O-]", "enthalpy_of_homolysis_kj_per_mol": 389.5}
{"bond": "C-C", "radicals_formed": "[CH2]C(=O)O + [CH]=CO[N+](=O)[O-]", "enthalpy_of_homolysis_kj_per_mol": 419.1}
{"bond": "C-O", "radicals_formed": "O=[C]CC=CO[N+](=O)[O-] + [OH] (hydroxyl radical)", "enthalpy_of_homolysis_kj_per_mol": 459.4}
{"bond": "O-H", "radicals_formed": "[O]C(=O)CC=CO[N+](=O)[O-] + [H] (hydrogen atom)", "enthalpy_of_homolysis_kj_per_mol": 463.0}
{"bond": "C-H", "radicals_formed": "O=C(O)CC=[C]O[N+](=O)[O-] + [H] (hydrogen atom)", "enthalpy_of_homolysis_kj_per_mol": 465.7}
{"bond": "C-H", "radicals_formed": "O=C(O)C[C]=CO[N+](=O)[O-] + [H] (hydrogen atom)", "enthalpy_of_homolysis_kj_per_mol": 474.3}

## O=C(O)c1cc2cccc(F)c2[nH]1

{"bond": "N-H", "radicals_formed": "O=C(O)C1=Cc2cccc(F)c2[N]1 + [H] (hydrogen atom)", "enthalpy_of_homolysis_kj_per_mol": 398.6}
{"bond": "C-O", "radicals_formed": "O=[C]c1cc2cccc(F)c2[nH]1 + [OH] (hydroxyl radical)", "enthalpy_of_homolysis_kj_per_mol": 461.4}
{"bond": "O-H", "radicals_formed": "[O]C(=O)c1cc2cccc(F)c2[nH]1 + [H] (hydrogen atom)", "enthalpy_of_homolysis_kj_per_mol": 467.9}
{"bond": "C-H", "radicals_formed": "O=C(O)c1cc2c[c]cc(F)c2[nH]1 + [H] (hydrogen atom)", "enthalpy_of_homolysis_kj_per_mol": 474.8}
{"bond": "C-H", "radicals_formed": "O=C(O)c1cc2[c]ccc(F)c2[nH]1 + [H] (hydrogen atom)", "enthalpy_of_homolysis_kj_per_mol": 478.3}
{"bond": "C-C", "radicals_formed": "O=[C]O + Fc1cccc2c[c][nH]c12", "enthalpy_of_homolysis_kj_per_mol": 482.5}
{"bond": "C-H", "radicals_formed": "O=C(O)c1cc2cc[c]c(F)c2[nH]1 + [H] (hydrogen atom)", "enthalpy_of_homolysis_kj_per_mol": 483.2}
{"bond": "C-H", "radicals_formed": "O=C(O)c1[c]c2cccc(F)c2[nH]1 + [H] (hydrogen atom)", "enthalpy_of_homolysis_kj_per_mol": 506.3}
{"bond": "C-F", "radicals_formed": "O=C(O)c1cc2ccc[c]c2[nH]1 + [F] (fluorine atom)", "enthalpy_of_homolysis_kj_per_mol": 526.5}